Isomers, computed (isolated molecules, 298.15 K)

**C14H20FNO2S (±0.3 kcal/mol)**

isomer: relative enthalpy (kcal/mol)
ONc1cccc([C@H](CF)CCS[C@H]2CCCO2)c1: 0.0
ONc1cccc([C@H](CF)CCS[C@@H]2CCCO2)c1: 1.6

**C12H16F3NO4 (±0.9 kcal/mol)**

CC(=O)N[C@]1(C(C)=O)C[C@H](OC(F)(F)F)[C@@H](C)[C@@H]1C=O: 0.0
C#C[C@H]1C[C@H](C(=O)OC)[C@H](C)[C@@](N)(OC(F)(F)F)CO1: 55.3

**C7H15NSi (±0.19 kcal/mol)**

C=CC/N=C/[Si](C)(C)C: 0.0
C=CC/N=C\[Si](C)(C)C: 3.2

**C12H13NO (±0.6 kcal/mol)**

CN(C)c1ccc2cccc(O)c2c1: 0.0
C=C(/C=C\NC(C)=O)c1ccccc1: 4.7